# Electron affinities of radicals, computed (isolated molecules, 298.15 K, ±0.6 kcal/mol)

radical	anion	electron affinity (kcal/mol)
CSC(=O)[CH]c1ccc(Cl)cc1	CSC(=O)[CH-]c1ccc(Cl)cc1	56.0
CN(CCCO)c1cc2c(cc1B([O])O)C(CCO)CO2	CN(CCCO)c1cc2c(cc1B([O-])O)C(CCO)CO2	72.9
CN(CCCO)c1cc2c(cc1B(O)O)C(CC[O])CO2	CN(CCCO)c1cc2c(cc1B(O)O)C(CC[O-])CO2	53.9
[O]Cc1cnc2cncnc2c1	[O-]Cc1cnc2cncnc2c1	63.1